Proton affinities, calculated (isolated molecules, 298.15 K, ±1.8 kJ/mol)

C=C(O)COC:

ion formed: atom; proton affinity (kJ/mol)
- C=C(O)C[OH+]C: O; 818.1

CP(C)c1ccoc1:

- C[PH+](C)c1ccoc1: P; 951.0

C=NCC#CC:

- C=[NH+]CC#CC: N; 911.2